## Bond strengths (calculated, gas phase, 298.15 K, some bonds left out, ±2 kJ/mol)

### Clc1cc(Cl)on1

bond: radicals formed | bond dissociation enthalpy (kJ/mol)
- C-H: Clc1[c]c(Cl)on1 + [H] (hydrogen atom) | 517.7
- C-Cl: Clc1c[c]on1 + [Cl] (chlorine atom) | 415.3
- C-Cl: [Cl] (chlorine atom) + Clc1c[c]no1 | 407.8

### FC(F)(F)c1cc(Br)no1

- C-F: [F] (fluorine atom) + F[C](F)c1cc(Br)no1 | 525.3
- C-H: FC(F)(F)c1[c]c(Br)no1 + [H] (hydrogen atom) | 517.6
- C-C: F[C](F)F + Brc1c[c]on1 | 463.3
- C-Br: FC(F)(F)c1c[c]no1 + [Br] (bromine atom) | 347.6

### FC(F)(F)c1cc(S)on1

- C-F: [F] (fluorine atom) + F[C](F)c1cc(S)on1 | 524.7
- C-S: FC(F)(F)c1c[c]on1 + [SH] (sulfanyl radical) | 393.5
- S-H: FC(F)(F)c1cc([S])on1 + [H] (hydrogen atom) | 332.5